**Calculated isomers of C13H14ClNO2 (isolated molecules, 298.15 K, ±0.3 kcal/mol)**

{"isomer": "C=C(CO/C=C\\c1ccc(Cl)cc1)NC(C)=O", "delta_h_relative_to_the_lowest_isomer_listed_kcal_per_mol": 0.0}
{"isomer": "C=C(CO/C=C/c1ccc(Cl)cc1)NC(C)=O", "delta_h_relative_to_the_lowest_isomer_listed_kcal_per_mol": 2.0}